## Enthalpies of isomers of C5H11OP (calculated, gas phase, 298.15 K, from a machine-learned potential, ±0.3 kcal/mol)

isomer,ΔH relative to the lowest isomer listed (kcal/mol)
C=C(C)[P@H]COC,56.1
C/C(O)=C/P(C)C,25.1
C=CCP(C)(C)=O,0.0